**Bonds broken and formed, calculated (gas phase, 298.15 K, bond dissociation enthalpies in kJ/mol, ±2 kJ/mol)**

C=CC(OC(C)=O)S(C)=O + hydrogen peroxide, OO → C=CC(O)S(C)=O + peracetic acid, CC(=O)OO
Broken: C-O in C=CC(OC(C)=O)S(C)=O 302, O-O in hydrogen peroxide, OO 210
Formed: C-O in C=CC(O)S(C)=O 352, O-O in peracetic acid, CC(=O)OO 192
ΔH = 512 - 544 = -32 kJ/mol

C=CCCC(C)OC(=O)CC(F)(F)F + chlorine, ClCl → CC(CCCl)OC(=O)CC(F)(F)F + vinyl chloride, C=CCl
Broken: C-C in C=CCCC(C)OC(=O)CC(F)(F)F 424, Cl-Cl in chlorine, ClCl 242
Formed: C-Cl in CC(CCCl)OC(=O)CC(F)(F)F 357, C-Cl in vinyl chloride, C=CCl 396
ΔH = 666 - 753 = -87 kJ/mol

FCC=CS + hydrogen peroxide, OO → water, O + OC(=CS)CF
Broken: H-C in FCC=CS 463, O-O in hydrogen peroxide, OO 210
Formed: H-O in water, O 496, C-O in OC(=CS)CF 473
ΔH = 673 - 969 = -296 kJ/mol

benzoic acid, O=C(O)c1ccccc1 + hydrogen, [H][H] → benzene, c1ccccc1 + formic acid, O=CO
Broken: C-C in benzoic acid, O=C(O)c1ccccc1 447, H-H in hydrogen, [H][H] 435
Formed: C-H in benzene, c1ccccc1 471, C-H in formic acid, O=CO 412
ΔH = 882 - 883 = -1 kJ/mol

CSCOC(=S)Cc1cccs1 + hydrogen bromide, Br → BrCc1cccs1 + CSCOC=S
Broken: C-C in CSCOC(=S)Cc1cccs1 313, Br-H in hydrogen bromide, Br 365
Formed: C-Br in BrCc1cccs1 231, C-H in CSCOC=S 399
ΔH = 678 - 630 = 48 kJ/mol